## Ladder of single atoms of S and Zn, Zn9S8, computed

Start (Å):
Zn 0.10 -0.04 -0.03
Zn 0.04 2.05 0.05
Zn -0.10 3.99 0.02
Zn 0.05 6.02 0.07
Zn -0.02 8.12 -0.02
Zn -0.01 10.13 -0.00
Zn -0.10 12.29 0.00
S 4.30 -0.04 -0.10
S 4.38 1.98 -0.03
S 4.24 3.99 0.00
S 4.30 6.09 0.11
S 4.24 8.06 0.01
S 4.22 10.21 0.01
S 4.36 12.24 0.08
Zn 2.02 2.23 0.03
S 2.11 6.45 0.07
Zn 2.20 10.42 -0.03

Relaxed: Zn8S6 and ZnS2
Energy released: 1652 kJ/mol, ±2%

Heated to 2200 K, 1.5 ps at each temperature: Zn4S4, Zn2S2, ZnS2 and 2 Zn


## Spider of single atoms of H and O, H22O16

Start (Å):
H (0.69, 0.91, -0.05); H (-0.31, 1.02, -0.01); H (-0.88, 0.36, 0.12); H (-1.01, -0.43, 0.05); H (-0.25, -1.10, 0.03); H (0.63, -0.78, 0.01); O (1.92, 0.87, 0.58); O (2.68, 1.15, 0.77); O (3.38, 1.48, 0.07); O (3.99, 1.66, -0.79); H (0.84, 1.80, 0.41); H (1.17, 2.69, 0.87); H (1.37, 3.49, 0.18); H (1.63, 4.08, -0.56); O (-0.77, 1.98, 0.45); O (-1.23, 2.76, 0.89); O (-1.49, 3.39, 0.07); O (-1.66, 3.91, -0.73); H (-1.95, 0.80, 0.44); H (-2.70, 1.16, 0.85); H (-3.38, 1.40, -0.01); H (-3.96, 1.70, -0.70); O (-1.90, -0.86, 0.51); O (-2.78, -1.14, 0.78); O (-3.32, -1.38, 0.10); O (-4.02, -1.62, -0.72); H (-0.80, -1.85, 0.46); H (-1.15, -2.74, 0.85); H (-1.43, -3.40, 0.02); H (-1.64, -4.01, -0.67); O (0.81, -1.82, 0.39); O (1.05, -2.67, 0.76); O (1.47, -3.44, 0.16); O (1.71, -3.98, -0.81); H (1.95, -0.85, 0.53); H (2.75, -1.13, 0.80); H (3.36, -1.33, 0.02); H (3.99, -1.61, -0.70)

Relaxed: 11 H2 (hydrogen) and 8 O2
Energy released: 125.2 eV, ±2%


## Star of single atoms of Br and K, K9Br11

Start (Å):
Br (-0.85, 7.41, -0.06); K (-1.92, 4.66, 0.13); Br (-2.79, 1.88, -0.10); K (-3.62, -1.00, 0.09); K (-4.71, -3.80, -0.00); K (-5.41, -6.53, 0.01); K (-2.70, -5.98, 0.10); Br (-0.38, -4.12, -0.03); Br (2.18, -2.42, 0.01); K (4.39, -0.63, -0.03); K (6.84, 1.06, 0.00); Br (9.28, 2.83, 0.06); Br (4.54, 3.14, -0.06); Br (1.46, 3.15, -0.03); K (-4.29, 3.22, 0.08); Br (-7.44, 3.25, 0.05); Br (-6.85, 1.11, -0.01); Br (2.53, -5.84, -0.04); K (5.03, -7.55, 0.03); Br (4.58, -3.78, -0.02)

Relaxed: K9Br11
Energy released: 26.6 eV, ±2%

Relaxed positions (Å):
Br (0.47, 3.79, 0.37); K (3.56, 3.71, 0.00); Br (-0.52, -0.23, -1.66); K (0.22, 0.83, 1.41); K (-6.17, 0.15, 0.61); K (-5.01, -5.64, -0.59); K (-2.34, -2.28, -0.05); Br (-5.62, -2.70, -0.23); Br (0.20, -2.27, 1.85); K (2.10, -1.88, -0.84); K (6.55, 0.73, 0.02); Br (6.61, 3.69, 0.32); Br (3.82, 0.83, -1.70); Br (3.51, 0.51, 1.09); K (-1.65, 2.63, -1.53); Br (-4.67, 2.70, -0.43); Br (-3.19, 0.96, 1.24); Br (-2.08, -5.50, -0.15); K (0.81, -5.27, 1.07); Br (3.26, -4.70, -0.62)


## Stick-man of single atoms of Br and K, K9Br9

Start (Å):
K (1.47, 2.73, 0.01); Br (-1.51, 2.72, 0.08); K (-3.10, 0.07, 0.01); Br (-1.54, -2.74, -0.07); K (1.43, -2.69, 0.09); Br (0.07, -6.24, -0.06); K (0.05, -9.21, -0.00); Br (0.03, -12.45, -0.01); K (-7.21, -4.47, 0.01); Br (-4.16, -5.21, 0.02); K (4.63, -3.75, 0.00); Br (7.24, -2.25, 0.13); K (-5.24, -20.58, 0.11); Br (-3.69, -18.24, 0.06); K (-2.17, -15.96, 0.04); Br (2.12, -16.00, 0.04); K (3.71, -18.20, 0.03); Br (5.29, -20.64, 0.04)

Relaxed: K9Br9
Energy released: 10.5 eV, ±2%

Relaxed positions (Å):
K 1.87 -1.01 0.66
Br 1.10 1.89 -0.01
K -1.52 0.77 -0.85
Br -0.97 -2.15 -0.22
K 0.14 -5.02 0.48
Br 1.45 -7.34 -1.31
K -0.45 -9.47 0.00
Br -3.50 -10.35 -0.87
K -4.37 -8.01 0.81
Br -1.70 -7.16 1.86
K 4.10 -6.24 -0.45
Br 3.11 -3.83 1.08
K -0.83 -19.14 -0.50
Br -1.93 -16.31 -0.56
K -2.43 -13.26 -0.76
Br 0.38 -12.50 0.30
K 1.03 -15.52 0.46
Br 1.91 -18.46 0.41


## Stick-man of single atoms of C, H, N and O, C7H5NO5

Start (Å):
O (1.24, -0.04, 0.07); C (-0.66, 1.01, 0.05); C (-1.20, -0.10, -0.01); H (-0.64, -1.07, -0.01); C (0.52, -1.09, 0.08); H (-0.06, -2.31, -0.10); C (-0.15, -3.52, 0.04); H (0.13, -4.66, 0.03); O (-2.70, -2.19, -0.13); C (-1.72, -2.26, 0.02); O (1.84, -0.88, 0.00); O (2.73, -0.19, -0.00); H (-1.92, -7.75, -0.04); N (-1.42, -6.90, 0.01); C (-0.82, -5.95, -0.04); H (0.77, -6.05, -0.04); C (1.32, -6.90, 0.01); O (1.88, -7.85, 0.00)

Relaxed: C2H2O, C2H, CHN, CHO, CO and O2
Energy released: 36.9 eV, ±2%

Relaxed positions (Å):
O 1.67 0.70 0.02
C -2.12 1.77 0.38
C -2.21 0.68 -0.12
H -2.27 -0.30 -0.54
C 1.19 -0.32 0.05
H 0.79 -3.16 1.10
C -0.12 -3.61 0.75
H -0.51 -4.53 1.14
O -1.45 -2.42 -0.98
C -0.82 -2.97 -0.16
O 4.58 -1.08 -0.16
O 4.98 0.06 -0.12
H -2.51 -8.81 0.64
N -2.14 -7.90 0.83
C -1.68 -6.85 1.02
H 0.57 -5.70 -0.94
C 0.85 -6.77 -1.09
O 0.34 -7.49 -1.87

Heated to 2200 K, 1.5 ps at each temperature: C2H2O, C2H, CHN, 2 CO, O2 (oxygen) and H


## Tree of single atoms of H, O and Si, Si3H2O6

Start (Å):
O (0.05, 0.00, 0.04); O (-0.04, 1.13, 0.02); O (-0.07, 3.63, -0.02); Si (0.06, 4.80, -0.02); Si (-0.02, 6.04, -0.07); H (-2.63, 2.63, 0.08); O (-1.32, 2.14, 0.10); Si (1.38, 2.27, -0.01); O (2.63, 2.68, -0.01); O (-1.77, 4.74, 0.09); H (1.67, 4.85, -0.03)

Relaxed: Si3HO5 and HO
Energy released: 50.1 eV, ±2%

Heated to 2200 K, 1.5 ps at each temperature: Si3H2O6